## Conformers (computed, gas phase, atoms numbered as in the SMILES, hydrogens last, ±0.4 kJ/mol)

### COC[C@@H]1CC[C@@H](CCl)C1

| conformer | shape | ΔE (kJ/mol) |
| --- | --- | --- |
| 1 | C1-O2-C3-C4 -179°; O2-C3-C4-C5 63°; C6-C7-C8-Cl9 -65° | 0.00 |
| 2 | C1-O2-C3-C4 -180°; O2-C3-C4-C5 -61°; C6-C7-C8-Cl9 -177° | 0.84 |
| 3 | C1-O2-C3-C4 180°; O2-C3-C4-C5 -179°; C6-C7-C8-Cl9 -63° | 0.85 |
| 4 | C1-O2-C3-C4 179°; O2-C3-C4-C5 59°; C6-C7-C8-Cl9 62° | 1.07 |
| 5 | C1-O2-C3-C4 179°; O2-C3-C4-C5 -62°; C6-C7-C8-Cl9 -63° | 1.24 |

### COC[C@@H]1CC[C@H](CCl)C1

| conformer | shape | ΔE (kJ/mol) |
| --- | --- | --- |
| 1 | C1-O2-C3-C4 180°; O2-C3-C4-C5 62°; C6-C7-C8-Cl9 65° | 0.00 |
| 2 | C1-O2-C3-C4 -179°; O2-C3-C4-C5 56°; C6-C7-C8-Cl9 179° | 0.52 |
| 3 | C1-O2-C3-C4 179°; O2-C3-C4-C5 -179°; C6-C7-C8-Cl9 64° | 2.10 |
| 4 | C1-O2-C3-C4 -179°; O2-C3-C4-C5 -179°; C6-C7-C8-Cl9 -60° | 2.14 |
| 5 | C1-O2-C3-C4 180°; O2-C3-C4-C5 -62°; C6-C7-C8-Cl9 178° | 2.63 |

### COC[C@@H]1CC[C@@H](CF)C1

| conformer | shape | ΔE (kJ/mol) |
| --- | --- | --- |
| 1 | C1-O2-C3-C4 180°; O2-C3-C4-C5 63°; C6-C7-C8-F9 59° | 0.00 |
| 2 | C1-O2-C3-C4 -179°; O2-C3-C4-C5 -179°; C6-C7-C8-F9 -62° | 0.35 |
| 3 | C1-O2-C3-C4 180°; O2-C3-C4-C5 -63°; C6-C7-C8-F9 -178° | 0.64 |
| 4 | C1-O2-C3-C4 180°; O2-C3-C4-C5 58°; C6-C7-C8-F9 176° | 2.04 |
| 5 | C1-O2-C3-C4 179°; O2-C3-C4-C5 180°; C6-C7-C8-F9 54° | 5.05 |

### COC[C@@H]1CC[C@H](CF)C1

| conformer | shape | ΔE (kJ/mol) |
| --- | --- | --- |
| 1 | C1-O2-C3-C4 178°; O2-C3-C4-C5 179°; C6-C7-C8-F9 63° | 0.00 |
| 2 | C1-O2-C3-C4 180°; O2-C3-C4-C5 59°; C6-C7-C8-F9 180° | 0.11 |
| 3 | C1-O2-C3-C4 -179°; O2-C3-C4-C5 -63°; C6-C7-C8-F9 179° | 0.19 |
| 4 | C1-O2-C3-C4 -180°; O2-C3-C4-C5 -178°; C6-C7-C8-F9 -60° | 0.41 |
| 5 | C1-O2-C3-C4 -179°; O2-C3-C4-C5 61°; C6-C7-C8-F9 63° | 1.46 |